Computed bond dissociation enthalpy by substituent (isolated molecules, 298.15 K, machine-learned potential, ±0.5 kcal/mol):

substituent,molecule,product,bond dissociation enthalpy (kcal/mol)
tert-butyl,C=Cc1cccc(C(C)(C)C)n1,C=Cc1c[c]cc(C(C)(C)C)n1 + [H],111.7
aminomethyl,C=Cc1cccc(CN)n1,C=Cc1c[c]cc(CN)n1 + [H],111.7
isopropyl,C=Cc1cccc(C(C)C)n1,C=Cc1c[c]cc(C(C)C)n1 + [H],111.8
dimethylamino,C=Cc1cccc(N(C)C)n1,C=Cc1c[c]cc(N(C)C)n1 + [H],111.8
ethyl,C=Cc1cccc(CC)n1,C=Cc1c[c]cc(CC)n1 + [H],111.8
cyclopropyl,C=Cc1cccc(C2CC2)n1,C=Cc1c[c]cc(C2CC2)n1 + [H],111.9
benzyl,C=Cc1cccc(Cc2ccccc2)n1,C=Cc1c[c]cc(Cc2ccccc2)n1 + [H],111.9
H,C=Cc1ccccn1,C=Cc1c[c]ccn1 + [H],112.0
phenyl,C=Cc1cccc(-c2ccccc2)n1,C=Cc1c[c]cc(-c2ccccc2)n1 + [H],112.0
vinyl,C=Cc1cccc(C=C)n1,C=Cc1c[c]cc(C=C)n1 + [H],112.1
amino,C=Cc1cccc(N)n1,C=Cc1c[c]cc(N)n1 + [H],112.1
acetyl,C=Cc1cccc(C(C)=O)n1,C=Cc1c[c]cc(C(C)=O)n1 + [H],112.1
methylthio,C=Cc1cccc(SC)n1,C=Cc1c[c]cc(SC)n1 + [H],112.1
mercapto,C=Cc1cccc(S)n1,C=Cc1c[c]cc(S)n1 + [H],112.3
hydroxymethyl,C=Cc1cccc(CO)n1,C=Cc1c[c]cc(CO)n1 + [H],112.3
formyl,C=Cc1cccc(C=O)n1,C=Cc1c[c]cc(C=O)n1 + [H],112.3
carbamoyl,C=Cc1cccc(C(N)=O)n1,C=Cc1c[c]cc(C(N)=O)n1 + [H],112.3
ethynyl,C#Cc1cccc(C=C)n1,C#Cc1c[c]cc(C=C)n1 + [H],112.4
methoxycarbonyl,C=Cc1cccc(C(=O)OC)n1,C=Cc1c[c]cc(C(=O)OC)n1 + [H],112.4
methoxy,C=Cc1cccc(OC)n1,C=Cc1c[c]cc(OC)n1 + [H],112.4
bromo,C=Cc1cccc(Br)n1,C=Cc1c[c]cc(Br)n1 + [H],112.4
acetamido,C=Cc1cccc(NC(C)=O)n1,C=Cc1c[c]cc(NC(C)=O)n1 + [H],112.4
methylsulfonyl,C=Cc1cccc(S(C)(=O)=O)n1,C=Cc1c[c]cc(S(C)(=O)=O)n1 + [H],112.5
chloro,C=Cc1cccc(Cl)n1,C=Cc1c[c]cc(Cl)n1 + [H],112.6
hydroxy,C=Cc1cccc(O)n1,C=Cc1c[c]cc(O)n1 + [H],112.6
trifluoromethyl,C=Cc1cccc(C(F)(F)F)n1,C=Cc1c[c]cc(C(F)(F)F)n1 + [H],112.7
acetoxy,C=Cc1cccc(OC(C)=O)n1,C=Cc1c[c]cc(OC(C)=O)n1 + [H],112.7
carboxy,C=Cc1cccc(C(=O)O)n1,C=Cc1c[c]cc(C(=O)O)n1 + [H],112.8
cyano,C=Cc1cccc(C#N)n1,C=Cc1c[c]cc(C#N)n1 + [H],112.9
fluoro,C=Cc1cccc(F)n1,C=Cc1c[c]cc(F)n1 + [H],112.9
nitro,C=Cc1cccc([N+](=O)[O-])n1,C=Cc1c[c]cc([N+](=O)[O-])n1 + [H],113.1